Electron affinities of radicals, calculated (isolated molecules, 298.15 K, machine-learned potential, ±1.7 kJ/mol)

radical,anion,electron affinity (kJ/mol)
[C]#CC1C=C1,[C-]#CC1C=C1,268